Calculated positions (Å), relaxed molecules. Atoms in the order of the SMILES, hydrogens last

N1: at (-1.94, -2.73, -1.15)
C2: at (-1.86, -1.36, -0.64)
C3: at (-1.15, -0.47, -1.65)
C4: at (-0.87, 0.93, -1.10)
C5: at (0.16, 0.91, 0.01)
C6: at (-0.20, 1.14, 1.33)
C7: at (0.75, 1.09, 2.35)
C8: at (2.07, 0.81, 2.04)
C9: at (3.11, 0.73, 3.12)
F10: at (4.19, 1.47, 2.83)
F11: at (2.65, 1.13, 4.30)
F12: at (3.55, -0.53, 3.27)
C13: at (2.45, 0.59, 0.72)
C14: at (1.50, 0.64, -0.29)
C15: at (-1.96, -0.38, -2.93)
F16: at (-3.11, 0.33, -2.71)
F17: at (-1.26, 0.29, -3.89)
H18: at (-2.58, -3.28, -0.59)
H19: at (-1.03, -3.18, -1.07)
H20: at (-1.35, -1.27, 0.32)
H21: at (-2.88, -0.99, -0.50)
H22: at (-0.20, -0.94, -1.93)
H23: at (-0.51, 1.57, -1.91)
H24: at (-1.80, 1.37, -0.73)
H25: at (-1.23, 1.35, 1.57)
H26: at (0.46, 1.27, 3.37)
H27: at (3.49, 0.39, 0.48)
H28: at (1.80, 0.48, -1.31)
H29: at (-2.24, -1.35, -3.32)

Bonds of each atom but hydrogen, with their lengths:
N1: C2 1.46, H18 1.01, H19 1.02
C2: N1 1.46, C3 1.52, H20 1.09, H21 1.09
C3: C2 1.52, C4 1.53, C15 1.52, H22 1.10
C4: C3 1.53, C5 1.51, H23 1.09, H24 1.09
C5: C4 1.51, C6 1.39, C14 1.40
C6: C5 1.39, C7 1.39, H25 1.08
C7: C6 1.39, C8 1.38, H26 1.08
C8: C7 1.38, C9 1.50, C13 1.39
C9: C8 1.50, F10 1.34, F11 1.33, F12 1.34
F10: C9 1.34
F11: C9 1.33
F12: C9 1.34
C13: C8 1.39, C14 1.39, H27 1.09
C14: C5 1.40, C13 1.39, H28 1.08
C15: C3 1.52, F16 1.37, F17 1.36, H29 1.08
F16: C15 1.37
F17: C15 1.36

Aromatic bonds: C5:C6, C5:C14, C6:C7, C7:C8, C8:C13, C13:C14

SMILES: NC[C@H](Cc1ccc(C(F)(F)F)cc1)C(F)F

---

C1: at (-0.34, 2.17, 0.95)
C2: at (-1.38, 1.16, 0.49)
C3: at (-0.87, 0.25, -0.62)
C4: at (-1.95, -0.66, -1.16)
O5: at (-3.09, -0.68, -0.76)
C6: at (0.32, -0.58, -0.24)
C7: at (1.55, -0.63, -0.84)
C8: at (2.44, -1.54, -0.22)
C9: at (1.87, -2.18, 0.85)
S10: at (0.25, -1.67, 1.09)
H11: at (-0.73, 2.81, 1.73)
H12: at (0.55, 1.67, 1.33)
H13: at (-0.03, 2.81, 0.12)
H14: at (-2.28, 1.66, 0.14)
H15: at (-1.69, 0.53, 1.33)
H16: at (-0.55, 0.87, -1.48)
H17: at (-1.63, -1.34, -1.97)
H18: at (1.80, -0.02, -1.70)
H19: at (3.45, -1.72, -0.54)
H20: at (2.30, -2.91, 1.50)

Bonds of each atom but hydrogen, with their lengths:
C1: C2 1.52, H11 1.08, H12 1.09, H13 1.09
C2: C1 1.52, C3 1.52, H14 1.09, H15 1.09
C3: C2 1.52, C4 1.51, C6 1.50, H16 1.11
C4: C3 1.51, O5 1.21, H17 1.10
O5: C4 1.21
C6: C3 1.50, C7 1.37, S10 1.72
C7: C6 1.37, C8 1.42, H18 1.08
C8: C7 1.42, C9 1.37, H19 1.07
C9: C8 1.37, S10 1.72, H20 1.07
S10: C6 1.72, C9 1.72

Double bond: C4=O5
Aromatic bonds: C6:C7, C6:S10, C7:C8, C8:C9, C9:S10

SMILES: CC[C@H](C=O)c1cccs1